Calculated positions (pm) and forces (nN, ±0.014), distorted molecules. Atoms in the order of the SMILES, hydrogens last

**N=C(CCO)C(=O)O**

Energy above the relaxed shape: 103 zJ

atom  x (pm)  y (pm)  z (pm)  Fx (nN)  Fy (nN)  Fz (nN)
N1    -150.1  -35.2   -9.9    0.373    -4.304   0.762
C2    -58.7   51.1    1.4     -2.710   2.033    -1.720
C3    82.8    33.4    19.6    1.891    -3.687   3.742
C4    130.2   -107.3  -18.0   3.992    0.449    -0.490
O5    72.5    -205.6  64.8    -0.484   -1.829   0.127
C6    -107.7  195.3   -12.3   -5.574   -9.647   -0.266
O7    -37.1   282.3   -0.5    8.022    10.321   1.047
O8    -236.9  206.5   -32.5   -2.213   -0.306   -0.461
H9    -111.3  -134.6  5.2     -1.239   2.927    -0.602
H10   145.3   106.5   -25.8   0.311    1.082    -0.683
H11   99.3    38.6    131.2   0.111    0.428    -1.512
H12   241.9   -108.7  2.2     -1.706   0.162    -0.753
H13   117.3   -126.7  -126.4  -0.393   -0.045   0.810
H14   112.5   -294.3  49.7    -0.604   2.129    -0.004
H15   -272.7  115.4   -34.8   0.225    0.288    0.001

**OB(O)[C@@H]1C=C[C@H](B(O)O)C=C1**

Energy above the relaxed shape: 24 zJ

atom  x (pm)  y (pm)  z (pm)  Fx (nN)  Fy (nN)  Fz (nN)
O1    73.9    314.3   -132.2  -0.008   -0.010   -0.001
B2    15.3    192.8   -114.6  -0.003   0.005    0.002
O3    21.8    101.6   -215.9  -0.017   -0.042   0.024
C4    -50.1   159.7   26.2    0.036    0.075    0.036
C5    61.3    110.7   115.4   -0.119   -0.045   -0.085
C6    74.3    -16.6   153.7   -4.476   1.525    -3.510
C7    -19.7   -126.1  112.2   -0.057   0.033    -0.047
B8    42.1    -220.7  0.7     -0.009   0.009    -0.035
O9    131.5   -175.9  -92.1   -0.003   -0.021   0.026
O10   -1.7    -349.2  -7.5    0.005    0.008    0.001
C11   -147.1  -69.2   55.0    0.035    0.022    0.008
C12   -160.3  58.3    17.1    -0.023   -0.030   -0.017
H13   115.3   321.9   -218.5  0.001    -0.002   -0.009
H14   -24.9   20.1    -195.3  0.015    0.044    -0.011
H15   -88.8   253.6   67.0    0.004    -0.026   -0.022
H16   133.6   184.2   148.4   0.013    0.016    0.012
H17   150.4   -41.8   213.1   4.642    -1.548   3.633
H18   -44.7   -188.8  198.2   0.003    0.004    0.002
H19   159.5   -85.5   -75.7   -0.008   0.002    -0.002
H20   37.6    -395.8  -81.7   0.004    0.002    -0.002
H21   -230.7  -137.1  44.7    -0.039   -0.027   -0.009
H22   -255.3  91.7    -23.0   0.005    0.001    0.005

**CC(C)(C)/C=C/C=N\CC#N**

Energy above the relaxed shape: 331 zJ

atom  x (pm)  y (pm)  z (pm)  Fx (nN)  Fy (nN)  Fz (nN)
C1    -59.4   182.5   32.4    6.895    4.226    2.809
C2    33.2    135.3   -76.8   -0.189   -3.371   -0.691
C3    -27.5   167.6   -209.8  -4.691   7.027    2.402
C4    175.6   189.5   -67.7   -2.180   2.721    -0.840
C5    43.7    -17.7   -79.7   0.846    -0.272   1.164
C6    -12.5   -102.7  11.4    2.958    0.241    -3.839
C7    13.2    -243.4  0.0     3.731    -5.824   -4.557
N8    -27.1   -348.5  65.5    0.558    4.096    0.812
C9    -110.3  -307.1  179.9   -1.932   -2.626   0.494
C10   -48.9   -237.0  291.6   -9.903   -12.293  -17.831
N11   -0.5    -180.3  367.1   10.868   12.787   17.438
H12   -61.6   295.3   39.6    -0.131   -1.877   -0.548
H13   -152.0  146.0   36.7    -6.088   -2.287   -1.165
H14   -18.7   150.3   129.5   0.338    0.320    -0.162
H15   24.6    148.1   -293.8  3.301    -1.952   -4.142
H16   -129.6  129.8   -220.1  0.366    -0.318   0.142
H17   -42.3   285.6   -217.3  0.434    -3.386   0.455
H18   225.3   168.9   23.4    0.890    -0.962   1.201
H19   165.9   298.0   -73.3   -0.004   0.408    0.347
H20   232.5   169.1   -156.2  0.761    -1.212   -0.455
H21   114.6   -54.9   -159.0  -1.592   0.138    1.348
H22   -67.4   -67.1   91.0    -1.880   1.248    2.314
H23   87.4    -283.5  -90.5   -3.051   2.634    3.257
H24   -151.2  -399.6  220.1   -0.080   -0.017   0.266
H25   -197.5  -251.6  147.7   -0.226   0.553    -0.221